# Calculated reaction enthalpies from bond strengths (gas phase, 298.15 K, bond dissociation enthalpies in kcal/mol, from a machine-learned potential, ±0.5 kcal/mol)

NC1Cc2ccncc2C1 + hydrogen chloride (Cl) -> NC1Cc2ccnc(Cl)c2C1 + hydrogen ([H][H]); broken C-H in NC1Cc2ccncc2C1 107.0, Cl-H in hydrogen chloride (Cl) 103.0; formed C-Cl in NC1Cc2ccnc(Cl)c2C1 94.0, H-H in hydrogen ([H][H]) 104.1; ΔH 210.0 - 198.1 = 11.9 kcal/mol